# Geometry and vibrations (calculated, isolated molecules, Å, at the energy minimum)

## CC(=O)C/C=C(/CC(C)=O)C1CC1, C11H16O2

Harmonic vibrations (cm^-1): 30, 39, 46, 63, 79, 94, 111, 146, 170, 200, 246, 293, 307, 366, 396, 431, 472, 518, 526, 554, 613, 649, 746, 777, 800, 813, 844, 854, 864, 883, 913, 947, 998, 1018, 1038, 1050, 1056, 1067, 1092, 1102, 1152, 1174, 1195, 1210, 1228, 1247, 1258, 1272, 1302, 1320, 1364, 1393, 1394, 1441, 1463, 1466, 1472, 1478, 1482, 1484, 1491, 1518, 1697, 1768, 1770, 3040, 3042, 3043, 3058, 3100, 3109, 3113, 3123, 3147, 3151, 3155, 3164, 3165, 3192, 3235, 3249
Zero-point energy: 648.0 kJ/mol
Entropy at 298.15 K (vibrations below 60 cm^-1 counted as 60): 512.8 J/(mol K)
Rotational constants (GHz): 1.066, 0.540, 0.441

29
CC(=O)C/C=C(/CC(C)=O)C1CC1
C 0.32 -0.34 -1.37
C 2.18 1.84 0.91
H 0.22 2.33 1.81
C 1.18 -1.58 -1.28
H -0.37 -0.28 -2.21
H -1.69 -0.07 1.24
C -1.78 1.84 0.30
H 3.18 1.60 1.25
H -0.10 2.79 -0.55
H -1.03 1.80 -1.67
C 0.56 -2.56 -0.31
H -1.15 -3.81 0.04
C 0.33 0.67 -0.49
H 2.18 -1.34 -0.92
H 1.25 1.24 2.83
O 1.02 -2.74 0.80
H -2.61 -0.06 -0.25
H -1.38 -2.58 -1.24
H -3.31 0.67 1.23
C 1.03 1.62 1.85
H 1.63 -0.29 0.97
C 1.24 0.67 0.69
C -0.60 1.83 -0.66
H -0.40 -4.00 -1.56
H 2.11 2.66 0.22
H 1.26 -2.04 -2.26
C -0.68 -3.28 -0.79
C -2.40 0.51 0.66
O -2.21 2.88 0.74

## CC(=O)C/C=C(\CC(C)=O)C1CC1, C11H16O2

Harmonic vibrations (cm^-1): 55, 62, 67, 73, 84, 97, 108, 128, 132, 178, 222, 286, 322, 347, 413, 447, 469, 487, 527, 547, 616, 661, 753, 779, 802, 829, 844, 853, 875, 900, 924, 948, 991, 1012, 1036, 1049, 1053, 1070, 1082, 1119, 1142, 1169, 1191, 1196, 1205, 1227, 1253, 1273, 1310, 1332, 1361, 1395, 1396, 1425, 1464, 1471, 1473, 1476, 1478, 1486, 1490, 1516, 1710, 1759, 1771, 3028, 3043, 3044, 3053, 3085, 3107, 3118, 3118, 3141, 3151, 3154, 3162, 3163, 3174, 3230, 3244
Zero-point energy: 647.4 kJ/mol
Entropy at 298.15 K (vibrations below 60 cm^-1 counted as 60): 513.6 J/(mol K)
Rotational constants (GHz): 1.075, 0.605, 0.469

29
CC(=O)C/C=C(\CC(C)=O)C1CC1
H -2.80 -2.59 0.90
C -2.06 -2.30 0.17
C 2.98 -0.39 -1.50
H -2.15 1.48 2.32
H 3.91 1.36 -0.47
H -1.07 -2.35 0.62
H -2.07 -2.97 -0.69
H 0.43 -1.24 -1.99
C -0.08 -0.51 -1.38
C -2.30 -0.87 -0.26
O -2.98 -0.11 0.39
C 3.03 1.04 -1.02
C -0.30 0.62 1.80
H 2.58 1.78 -1.65
H 2.41 -0.29 0.63
C 0.01 1.20 0.43
C -1.58 -0.40 -1.52
H -0.93 1.61 0.03
C 2.11 0.05 -0.36
H -0.78 2.52 2.69
C -1.13 1.49 2.70
H -1.92 -1.02 -2.35
H 3.81 -1.03 -1.27
H -1.90 0.62 -1.70
H -1.12 1.09 3.71
C 0.64 0.21 -0.51
O 0.09 -0.48 2.13
H 0.68 2.05 0.58
H 2.51 -0.57 -2.45

## CC(=O)C/C=C(/Oc1ccccc1)C1CC1, C14H16O2

Harmonic vibrations (cm^-1): 21, 30, 45, 56, 62, 75, 115, 134, 173, 202, 259, 278, 314, 350, 392, 419, 486, 512, 529, 535, 560, 618, 624, 673, 702, 754, 763, 786, 800, 835, 838, 842, 869, 880, 904, 916, 948, 979, 997, 1016, 1016, 1043, 1048, 1056, 1081, 1088, 1095, 1100, 1138, 1170, 1175, 1187, 1208, 1226, 1236, 1256, 1279, 1306, 1324, 1334, 1354, 1395, 1435, 1469, 1472, 1483, 1490, 1491, 1510, 1528, 1638, 1648, 1717, 1770, 3041, 3060, 3112, 3123, 3152, 3157, 3163, 3182, 3184, 3191, 3198, 3204, 3209, 3214, 3242, 3255
Zero-point energy: 698.3 kJ/mol
Entropy at 298.15 K (vibrations below 60 cm^-1 counted as 60): 532.2 J/(mol K)
Rotational constants (GHz): 0.764, 0.366, 0.297

32
CC(=O)C/C=C(/Oc1ccccc1)C1CC1
H -1.03 0.56 -3.43
C 1.91 -1.10 -3.41
C 2.11 -1.20 -2.04
C 0.79 1.07 1.55
C -0.47 -1.10 1.48
H -4.12 -1.19 1.39
H -2.90 -1.05 0.13
C 0.78 -0.47 -3.92
H 1.88 1.70 -0.28
H -1.07 -0.14 3.32
H 2.98 -1.68 -1.63
H 1.23 3.07 0.73
H -0.70 0.40 -0.99
C 1.55 2.04 0.69
H 0.63 -0.39 -4.99
H -4.09 0.26 0.36
H 0.01 1.50 2.17
C -1.51 -0.70 2.50
C 0.03 -0.03 -1.66
O -2.62 1.37 2.09
C 1.16 -0.66 -1.17
H 2.36 2.08 2.76
C -2.56 0.19 1.84
H -0.53 -2.08 1.03
H -1.99 -1.59 2.89
C 0.52 -0.30 1.08
C -0.15 0.06 -3.04
O 1.44 -0.79 0.17
C -3.48 -0.48 0.86
H 2.65 -1.52 -4.08
C 2.21 1.46 1.89
H 2.97 0.71 1.72

## CC(=O)C/C=C(\Oc1ccccc1)C1CC1, C14H16O2

Harmonic vibrations (cm^-1): 14, 42, 55, 56, 76, 78, 128, 146, 188, 213, 234, 287, 334, 354, 379, 423, 452, 468, 509, 540, 565, 616, 630, 683, 707, 762, 768, 793, 818, 828, 840, 846, 874, 894, 913, 930, 965, 981, 984, 999, 1016, 1041, 1045, 1052, 1065, 1086, 1100, 1130, 1137, 1169, 1178, 1188, 1194, 1202, 1226, 1246, 1263, 1314, 1324, 1354, 1364, 1396, 1424, 1465, 1473, 1473, 1485, 1490, 1517, 1528, 1636, 1647, 1737, 1775, 3024, 3037, 3098, 3110, 3151, 3155, 3160, 3162, 3184, 3191, 3204, 3210, 3211, 3216, 3238, 3250
Zero-point energy: 698.1 kJ/mol
Entropy at 298.15 K (vibrations below 60 cm^-1 counted as 60): 527.7 J/(mol K)
Rotational constants (GHz): 0.639, 0.471, 0.337

32
CC(=O)C/C=C(\Oc1ccccc1)C1CC1
H 2.51 -1.13 2.45
C 1.45 0.70 -3.17
H 2.02 1.20 -3.94
C -0.88 1.61 1.13
H -0.37 -2.06 3.13
H -0.01 -0.10 -4.54
C 0.69 -2.24 3.03
C -0.27 0.46 1.87
O 1.60 0.31 0.42
H -3.58 1.97 -1.03
H -1.87 2.09 -1.54
H -0.59 -1.06 -0.40
C 1.48 -1.31 2.16
C 1.18 -2.71 1.69
C 0.31 -0.03 -3.51
H 0.45 -2.82 0.90
C -0.01 -0.58 -1.17
H 1.17 -2.63 3.91
C -2.57 2.20 -0.70
C -2.15 1.24 0.38
H -1.30 -1.23 -2.75
C -0.41 -0.66 -2.50
H -1.16 2.40 1.83
O -2.78 0.25 0.65
C 1.86 0.80 -1.85
C 0.85 -0.15 1.49
H 2.00 -3.41 1.66
C 1.12 0.16 -0.85
H -0.17 2.05 0.43
H -0.80 0.08 2.73
H -2.51 3.23 -0.35
H 2.74 1.36 -1.57

## CC(=O)C/C=C(/c1ccc(C)cc1)C1CC1, C15H18O

Harmonic vibrations (cm^-1): 11, 32, 39, 45, 54, 74, 96, 127, 136, 168, 192, 294, 295, 307, 345, 355, 403, 416, 444, 497, 534, 574, 595, 614, 649, 702, 731, 790, 802, 813, 828, 835, 851, 875, 900, 916, 952, 965, 986, 989, 1007, 1013, 1039, 1042, 1060, 1064, 1084, 1103, 1131, 1135, 1136, 1182, 1206, 1206, 1228, 1244, 1264, 1287, 1303, 1314, 1339, 1344, 1391, 1416, 1418, 1442, 1470, 1473, 1480, 1487, 1496, 1501, 1514, 1552, 1612, 1662, 1676, 1774, 3038, 3042, 3062, 3104, 3112, 3124, 3127, 3132, 3140, 3147, 3159, 3164, 3169, 3170, 3189, 3192, 3227, 3241
Zero-point energy: 758.8 kJ/mol
Entropy at 298.15 K (vibrations below 60 cm^-1 counted as 60): 550.4 J/(mol K)
Rotational constants (GHz): 0.867, 0.277, 0.237

34
CC(=O)C/C=C(/c1ccc(C)cc1)C1CC1
H -0.60 -2.62 -2.82
C -0.53 -1.54 -2.68
C 1.30 0.40 -1.28
H -0.44 0.01 5.69
C -0.74 0.84 5.04
C -0.60 -1.20 -1.22
H 3.20 1.43 -0.77
H -2.58 0.92 -4.07
H 2.80 0.01 0.29
H -0.21 1.73 5.36
O -2.69 -1.58 -3.71
C -0.70 -0.75 3.09
H 0.23 2.49 3.11
C 2.66 0.51 -0.65
H 2.87 -0.01 -2.81
C -1.64 0.56 -3.67
C -0.47 -1.04 1.75
H 0.98 1.27 -1.84
H 0.64 1.99 0.74
C 2.46 -0.35 -1.87
C 0.00 -0.06 0.87
H -0.63 -2.05 1.39
H -1.05 -1.53 3.75
H 2.47 -1.42 -1.73
H -1.39 1.09 -2.75
C 0.02 1.50 2.73
C -0.46 0.53 3.60
C 0.21 -0.34 -0.57
H -0.84 0.75 -4.38
H -1.81 1.01 5.20
H 0.39 -1.16 -3.11
H -1.41 -1.66 -0.67
C -1.72 -0.92 -3.39
C 0.26 1.21 1.39

## CC(=O)C/C=C(/c1ccc(Cl)cc1)C1CC1, C14H15ClO

Harmonic vibrations (cm^-1): 8, 34, 45, 52, 62, 78, 108, 142, 174, 188, 256, 281, 293, 331, 350, 383, 417, 459, 472, 506, 507, 583, 628, 639, 675, 730, 750, 798, 808, 827, 840, 848, 850, 899, 905, 951, 965, 975, 985, 998, 1033, 1041, 1060, 1085, 1111, 1121, 1124, 1134, 1146, 1187, 1200, 1207, 1223, 1229, 1292, 1298, 1327, 1334, 1361, 1396, 1414, 1438, 1456, 1472, 1474, 1486, 1513, 1530, 1611, 1642, 1696, 1776, 3017, 3042, 3098, 3114, 3137, 3139, 3148, 3163, 3176, 3190, 3191, 3211, 3213, 3226, 3241
Zero-point energy: 661.1 kJ/mol
Entropy at 298.15 K (vibrations below 60 cm^-1 counted as 60): 541.9 J/(mol K)
Rotational constants (GHz): 1.015, 0.204, 0.180

31
CC(=O)C/C=C(/c1ccc(Cl)cc1)C1CC1
C 2.47 1.99 -3.05
C 0.05 0.46 0.12
C -2.83 -1.61 0.54
H -0.12 -0.10 -2.54
H -2.97 -2.71 2.36
Cl 3.45 2.62 -4.33
H -3.04 0.42 1.07
C 1.44 1.11 -3.35
C 1.99 -0.55 1.51
C 0.66 0.61 -2.31
C -2.21 -0.28 0.94
H 3.56 3.04 -1.53
C 0.90 0.97 -0.98
H -1.68 0.44 -1.06
O -2.68 -2.09 -0.56
H -1.75 -0.39 1.92
H 2.18 2.12 0.30
H 0.61 -1.27 3.10
C 0.70 0.22 1.44
H 1.26 0.82 -4.37
H 2.74 -0.23 2.23
H 2.39 -0.92 0.58
H -4.22 -3.11 1.17
C 2.74 2.36 -1.74
C -3.65 -2.30 1.61
H 0.60 1.03 2.16
H -4.31 -1.59 2.11
H 0.29 -1.95 1.44
C -1.26 0.24 -0.08
C 0.73 -1.17 2.03
C 1.96 1.84 -0.72